Computed positions (Å), relaxed positions (Å), forces (kcal/mol/Å, ±0.2) and work on the way back, half of force times distance (kcal/mol), distorted molecules. Atoms in the order of the SMILES, hydrogens last

# CO[P@](=O)(O)OCCC(C)=O

atom x y z x0 y0 z0 Fx Fy Fz work
C1 -2.719 0.389 -2.622 -2.739 0.363 -2.505 -80.9 46.0 112.8 6.8
O2 -2.609 -0.289 -1.241 -2.545 -0.154 -1.180 -10.6 33.4 -39.7 0.7
P3 -1.197 -0.169 -0.656 -1.086 -0.214 -0.628 -125.6 -299.8 109.5 1.3
O4 -0.374 0.815 -0.936 -0.228 0.940 -0.895 195.3 289.0 -73.8 30.8
O5 -0.521 -1.533 -1.072 -0.528 -1.575 -1.200 52.3 -57.9 -32.0 3.1
O6 -1.425 -0.475 0.913 -1.402 -0.465 0.896 -48.6 40.5 -60.7 0.2
C7 -0.373 -0.787 1.728 -0.361 -0.911 1.777 8.6 10.2 57.5 0.8
C8 0.900 0.149 1.695 0.809 0.052 1.851 -69.3 -55.1 143.8 17.0
C9 1.946 -0.099 0.748 1.816 -0.083 0.725 -53.0 60.5 -11.5 4.1
C10 2.700 1.295 0.725 2.698 1.100 0.477 -54.1 -237.2 -450.1 79.0
O11 1.887 -1.095 0.057 1.914 -1.111 0.080 50.1 12.0 -4.3 0.5
H12 -2.254 1.373 -2.657 -2.239 1.324 -2.608 -1.1 -4.9 8.9 0.3
H13 -2.357 -0.219 -3.301 -2.350 -0.340 -3.239 41.9 -70.9 -73.8 2.1
H14 -3.831 0.432 -2.637 -3.808 0.476 -2.633 22.6 7.3 -14.2 0.4
H15 0.492 -1.780 -1.221 0.425 -1.645 -1.031 -80.3 41.0 20.7 7.4
H16 -0.955 -0.924 2.710 -0.841 -0.995 2.746 40.2 16.9 -17.2 1.4
H17 -0.017 -1.727 1.506 -0.022 -1.898 1.462 16.0 -54.3 -16.3 5.0
H18 1.470 -0.196 2.742 1.367 -0.147 2.772 -29.4 20.6 -48.8 1.3
H19 0.487 1.121 1.959 0.457 1.081 1.908 21.9 12.3 -15.8 -0.2
H20 2.129 1.896 0.047 2.085 1.841 -0.037 -12.4 11.9 4.1 -0.2
H21 2.918 1.560 1.488 3.043 1.535 1.414 108.7 138.0 379.4 -9.0
H22 3.507 0.847 0.062 3.537 0.820 -0.150 7.7 40.3 21.6 -2.7

Sum of the work: 150.2 kcal/mol. Energy above the relaxed shape: 136.5 kcal/mol

# C[S@](=O)C/C=C/Cc1ccccc1

atom x y z x0 y0 z0 Fx Fy Fz work
C1 -0.658 1.962 1.910 -0.656 1.961 1.899 6.2 -10.1 -16.3 0.1
S2 -2.443 1.971 1.851 -2.448 1.967 1.848 -4.0 3.7 1.1 0.0
O3 -2.911 0.660 2.359 -2.892 0.647 2.360 1.2 -2.5 1.8 0.0
C4 -2.625 1.915 0.042 -2.627 1.910 0.028 16.5 -9.1 -1.2 0.0
C5 -2.157 0.626 -0.539 -2.145 0.619 -0.530 27.3 2.8 -6.3 0.1
C6 -1.030 0.491 -1.268 -1.038 0.495 -1.264 -23.8 -15.9 1.7 0.1
C7 -0.510 -0.860 -1.758 -0.485 -0.819 -1.729 42.0 49.0 29.0 2.0
C8 0.798 -1.122 -0.975 0.790 -1.150 -0.988 2.4 -7.2 -18.1 0.2
C9 2.061 -1.094 -1.623 2.029 -1.105 -1.621 -66.0 0.9 19.7 1.1
C10 3.171 -1.378 -0.890 3.198 -1.381 -0.915 51.9 1.2 -21.5 1.0
C11 3.164 -1.702 0.438 3.137 -1.706 0.434 -47.2 -0.3 21.2 0.6
C12 1.896 -1.751 1.070 1.901 -1.755 1.075 29.9 -1.2 14.8 0.1
C13 0.745 -1.438 0.391 0.738 -1.476 0.369 5.2 -1.1 -30.1 0.3
H14 -0.248 2.843 1.423 -0.279 2.883 1.458 -2.7 6.0 4.6 0.2
H15 -0.379 1.898 2.947 -0.383 1.915 2.950 2.5 2.6 8.3 0.0
H16 -0.272 1.094 1.369 -0.276 1.089 1.369 -3.7 -1.4 3.5 0.0
H17 -2.080 2.760 -0.360 -2.091 2.772 -0.373 1.2 5.8 -2.3 0.0
H18 -3.671 2.041 -0.119 -3.696 2.051 -0.133 -18.5 5.2 -2.2 0.3
H19 -2.684 -0.258 -0.248 -2.715 -0.262 -0.261 -9.7 -7.7 1.3 0.2
H20 -0.443 1.366 -1.499 -0.455 1.380 -1.506 4.5 2.8 -3.2 0.0
H21 -1.212 -1.618 -1.596 -1.226 -1.601 -1.558 -24.6 -25.4 8.0 0.1
H22 -0.277 -0.811 -2.802 -0.279 -0.786 -2.801 2.4 0.2 -15.8 0.0
H23 2.071 -0.889 -2.671 2.081 -0.858 -2.673 7.3 2.6 -10.3 0.1
H24 4.108 -1.349 -1.434 4.153 -1.343 -1.420 4.2 -0.9 4.0 0.1
H25 4.039 -1.913 1.010 4.042 -1.923 0.983 11.1 -2.7 1.0 0.0
H26 1.839 -2.026 2.121 1.845 -2.013 2.124 0.1 0.9 -4.2 0.0
H27 -0.206 -1.522 0.854 -0.221 -1.509 0.873 -15.5 1.5 11.4 0.2

Sum of the work: 6.9 kcal/mol. Energy above the relaxed shape: 6.9 kcal/mol

# O=C(O)C/C=N\C(=O)Cc1ccc(F)cc1

atom x y z x0 y0 z0 Fx Fy Fz work
O1 1.434 2.087 -1.568 1.434 2.087 -1.568 -1.5 -2.0 -9.3 0.0
C2 0.601 2.173 -0.703 0.601 2.173 -0.703 14.6 13.2 -15.7 0.0
O3 -0.626 2.680 -0.907 -0.626 2.680 -0.907 0.7 -2.9 4.8 0.0
C4 0.870 1.803 0.698 0.782 1.749 0.732 -97.2 -53.1 35.0 6.3
C5 2.050 0.969 0.915 2.050 0.969 0.915 33.7 2.8 -6.9 0.0
N6 2.175 -0.136 1.527 2.175 -0.136 1.527 -5.4 2.3 -0.8 0.0
C7 1.082 -0.770 2.136 1.082 -0.770 2.136 -1.9 1.0 0.7 0.0
O8 0.614 -0.401 3.188 0.614 -0.401 3.188 0.4 -0.6 0.0 0.0
C9 0.580 -1.981 1.373 0.580 -1.981 1.373 0.2 -0.4 -0.1 0.0
C10 -0.278 -1.500 0.230 -0.278 -1.500 0.230 0.4 -0.2 0.2 0.0
C11 -1.615 -1.168 0.452 -1.615 -1.168 0.452 0.2 0.1 0.2 0.0
C12 -2.395 -0.628 -0.563 -2.395 -0.628 -0.563 -0.6 0.2 -0.1 0.0
C13 -1.813 -0.422 -1.801 -1.813 -0.422 -1.801 0.3 -0.1 -0.4 0.0
F14 -2.553 0.121 -2.783 -2.553 0.121 -2.783 0.1 -0.1 0.2 0.0
C15 -0.496 -0.748 -2.063 -0.496 -0.748 -2.063 -0.4 0.3 0.0 0.0
C16 0.269 -1.288 -1.034 0.269 -1.288 -1.034 -0.2 -0.1 0.1 0.0
H17 -0.674 2.925 -1.840 -0.674 2.925 -1.840 0.8 -0.8 0.0 0.0
H18 -0.098 1.204 1.064 -0.098 1.204 1.064 43.0 27.6 -16.5 0.0
H19 0.833 2.661 1.334 0.833 2.661 1.334 6.9 17.6 8.0 0.0
H20 2.945 1.402 0.478 2.945 1.402 0.478 5.8 -4.7 0.7 0.0
H21 0.005 -2.592 2.066 0.005 -2.592 2.066 0.0 0.2 -0.1 0.0
H22 1.429 -2.551 1.000 1.429 -2.551 1.000 -0.2 0.1 0.0 0.0
H23 -2.046 -1.321 1.432 -2.046 -1.321 1.432 -0.1 0.0 0.1 0.0
H24 -3.429 -0.360 -0.404 -3.429 -0.360 -0.404 0.1 0.0 -0.1 0.0
H25 -0.080 -0.567 -3.043 -0.080 -0.567 -3.043 0.1 0.0 0.0 0.0
H26 1.306 -1.534 -1.217 1.306 -1.534 -1.217 0.2 0.0 0.0 0.0

Sum of the work: 6.3 kcal/mol. Energy above the relaxed shape: 6.8 kcal/mol